# Conformers (computed, isolated molecules, atoms numbered as in the SMILES, hydrogens last, machine-learned potential, ±0.1 kcal/mol)

## COC(=O)CC(=O)C(=O)CC(C)(C)C

| conformer | shape | energy above the lowest (kcal/mol) |
| --- | --- | --- |
| 1 | C1-O2-C3-O4 1°; O2-C3-C5-C6 155°; C3-C5-C6-O7 129°; C5-C6-C8-O9 -14°; C6-C8-C10-C11 -90° | 0.00 |
| 2 | C1-O2-C3-O4 -3°; O2-C3-C5-C6 -29°; C3-C5-C6-O7 128°; C5-C6-C8-O9 -8°; C6-C8-C10-C11 -93° | 0.78 |
| 3 | C1-O2-C3-O4 0°; O2-C3-C5-C6 -178°; C3-C5-C6-O7 -120°; C5-C6-C8-O9 33°; C6-C8-C10-C11 -176° | 0.90 |
| 4 | C1-O2-C3-O4 -1°; O2-C3-C5-C6 -158°; C3-C5-C6-O7 -121°; C5-C6-C8-O9 9°; C6-C8-C10-C11 -102° | 1.17 |

## C[Si](C)(C)C(=O)C(=O)c1ccco1

| conformer | shape | energy above the lowest (kcal/mol) |
| --- | --- | --- |
| 1 | C1-Si2-C5-O6 123°; Si2-C5-C7-O8 -4°; C5-C7-C9-C10 0° | 0.00 |
| 2 | C1-Si2-C5-O6 -94°; Si2-C5-C7-O8 -33°; C5-C7-C9-C10 172° | 2.25 |

## C#C[C@H]1C[C@H]2CCCCS[C@H]2O1

| conformer | shape | energy above the lowest (kcal/mol) |
| --- | --- | --- |
| 1 | differs in other angles | 0.00 |
| 2 | differs in other angles | 2.11 |
| 3 | differs in other angles | 3.29 |
| 4 | differs in other angles | 4.54 |

## CC(C)[C@H]1C(=O)OC[C@H]1CCO

| conformer | shape | energy above the lowest (kcal/mol) |
| --- | --- | --- |
| 1 | C1-C2-C4-C5 66°; C8-C9-C10-C11 -77°; C9-C10-C11-O12 -64°; C10-C11-O12-H28 -177° | 0.00 |
| 2 | C1-C2-C4-C5 -173°; C8-C9-C10-C11 -77°; C9-C10-C11-O12 -62°; C10-C11-O12-H28 -71° | 0.44 |
| 3 | C1-C2-C4-C5 66°; C8-C9-C10-C11 -83°; C9-C10-C11-O12 63°; C10-C11-O12-H28 75° | 1.13 |
| 4 | C1-C2-C4-C5 75°; C8-C9-C10-C11 -170°; C9-C10-C11-O12 62°; C10-C11-O12-H28 -179° | 1.17 |
| 5 | C1-C2-C4-C5 74°; C8-C9-C10-C11 -65°; C9-C10-C11-O12 65°; C10-C11-O12-H28 74° | 1.43 |

## CC(C)[C@H]1C(=O)OC[C@@H]1CCO

| conformer | shape | energy above the lowest (kcal/mol) |
| --- | --- | --- |
| 1 | C1-C2-C4-C5 75°; C8-C9-C10-C11 71°; C9-C10-C11-O12 -63°; C10-C11-O12-H28 -180° | 0.00 |
| 2 | C1-C2-C4-C5 172°; C8-C9-C10-C11 175°; C9-C10-C11-O12 -61°; C10-C11-O12-H28 -179° | 0.15 |
| 3 | C1-C2-C4-C5 -61°; C8-C9-C10-C11 73°; C9-C10-C11-O12 -62°; C10-C11-O12-H28 -179° | 0.34 |
| 4 | C1-C2-C4-C5 73°; C8-C9-C10-C11 60°; C9-C10-C11-O12 58°; C10-C11-O12-H28 178° | 0.53 |
| 5 | C1-C2-C4-C5 172°; C8-C9-C10-C11 70°; C9-C10-C11-O12 60°; C10-C11-O12-H28 178° | 0.70 |

## CO/C(CNC(C)=O)=N/CCCO

| conformer | shape | energy above the lowest (kcal/mol) |
| --- | --- | --- |
| 1 | C1-O2-C3-C4 -179°; O2-C3-C4-N5 57°; C3-C4-N5-C6 115°; C4-N5-C6-C7 -177°; C3-N9-C10-C11 83°; hydrogen bond O13-H···O8 1.93 Å | 0.00 |
| 2 | C1-O2-C3-C4 -178°; O2-C3-C4-N5 64°; C3-C4-N5-C6 118°; C4-N5-C6-C7 -177°; C3-N9-C10-C11 77°; hydrogen bond O13-H···O8 2.11 Å | 2.89 |